Proton affinities of C=CNC(N)=O, computed (gas phase, 298.15 K, from a machine-learned potential, ±1.8 kJ/mol)

ion formed	atom	proton affinity (kJ/mol)
C=CNC(N)=[OH+]	O	879.0